**Effects of one substituent (computed, isolated molecules, 298.15 K, ±0.5 kcal/mol)**

Bond dissociation enthalpy

substituent: molecule | product | bond dissociation enthalpy (kcal/mol)
- methoxy: COc1cccc(S(=O)(=O)NCC(=O)O)c1 | COc1[c]ccc(S(=O)(=O)NCC(=O)O)c1 + [H] | 113.6
- H: O=C(O)CNS(=O)(=O)c1ccccc1 | O=C(O)CNS(=O)(=O)c1cc[c]cc1 + [H] | 113.1
- hydroxymethyl: O=C(O)CNS(=O)(=O)c1cccc(CO)c1 | O=C(O)CNS(=O)(=O)c1cc[c]c(CO)c1 + [H] | 113.3
- carboxy: O=C(O)CNS(=O)(=O)c1cccc(C(=O)O)c1 | O=C(O)CNS(=O)(=O)c1cc[c]c(C(=O)O)c1 + [H] | 115.3
- acetyl: CC(=O)c1cccc(S(=O)(=O)NCC(=O)O)c1 | CC(=O)c1[c]ccc(S(=O)(=O)NCC(=O)O)c1 + [H] | 114.1
- ethyl: CCc1cccc(S(=O)(=O)NCC(=O)O)c1 | CCc1[c]ccc(S(=O)(=O)NCC(=O)O)c1 + [H] | 112.9
- vinyl: C=Cc1cccc(S(=O)(=O)NCC(=O)O)c1 | C=Cc1[c]ccc(S(=O)(=O)NCC(=O)O)c1 + [H] | 112.5
- bromo: O=C(O)CNS(=O)(=O)c1cccc(Br)c1 | O=C(O)CNS(=O)(=O)c1cc[c]c(Br)c1 + [H] | 114.4
- methylthio: CSc1cccc(S(=O)(=O)NCC(=O)O)c1 | CSc1[c]ccc(S(=O)(=O)NCC(=O)O)c1 + [H] | 113.6
- amino: Nc1cccc(S(=O)(=O)NCC(=O)O)c1 | Nc1[c]ccc(S(=O)(=O)NCC(=O)O)c1 + [H] | 113.5
- aminomethyl: NCc1cccc(S(=O)(=O)NCC(=O)O)c1 | NCc1[c]ccc(S(=O)(=O)NCC(=O)O)c1 + [H] | 113.0
- tert-butyl: CC(C)(C)c1cccc(S(=O)(=O)NCC(=O)O)c1 | CC(C)(C)c1[c]ccc(S(=O)(=O)NCC(=O)O)c1 + [H] | 111.7

- oxiranyl: COC(=N)CC1CO1 | COC(=N)[CH]C1CO1 + [H] | 93.1
- acetamido: COC(=N)CNC(C)=O | COC(=N)[CH]NC(C)=O + [H] | 86.4
- acetyl: COC(=N)CC(C)=O | COC(=N)[CH]C(C)=O + [H] | 88.8
- trifluoromethyl: COC(=N)CC(F)(F)F | COC(=N)[CH]C(F)(F)F + [H] | 97.3
- hydroxymethyl: COC(=N)CCO | COC(=N)[CH]CO + [H] | 94.8
- silyl: COC(=N)C[SiH3] | COC(=N)[CH][SiH3] + [H] | 94.4
- 4-pyridyl: COC(=N)Cc1ccncc1 | COC(=N)[CH]c1ccncc1 + [H] | 88.2
- 4-cyanophenyl: COC(=N)Cc1ccc(C#N)cc1 | COC(=N)[CH]c1ccc(C#N)cc1 + [H] | 87.1
- allyl: C=CCCC(=N)OC | C=CC[CH]C(=N)OC + [H] | 92.9
- chloro: COC(=N)CCl | COC(=N)[CH]Cl + [H] | 91.8
- phenyl: COC(=N)Cc1ccccc1 | COC(=N)[CH]c1ccccc1 + [H] | 87.4
- isopropyl: COC(=N)CC(C)C | COC(=N)[CH]C(C)C + [H] | 93.3

Deprotonation enthalpy

substituent: molecule | product | deprotonation enthalpy (kcal/mol)
- methylsulfonyl: CC(=O)N1CCC(S(C)(=O)=O)C1 | CC(=O)N1CC[C-](S(C)(=O)=O)C1 | 358.5
- acetyl: CC(=O)C1CCN(C(C)=O)C1 | CC(=O)[C-]1CCN(C(C)=O)C1 | 356.9
- nitro: CC(=O)N1CCC([N+](=O)[O-])C1 | CC(=O)N1CC[C-]([N+](=O)[O-])C1 | 345.4
- cyano: CC(=O)N1CCC(C#N)C1 | CC(=O)N1CC[C-](C#N)C1 | 363.1
- carboxy: CC(=O)N1CCC(C(=O)O)C1 | CC(=O)N1CC[C-](C(=O)O)C1 | 357.8
- methoxycarbonyl: COC(=O)C1CCN(C(C)=O)C1 | COC(=O)[C-]1CCN(C(C)=O)C1 | 361.0
- carbamoyl: CC(=O)N1CCC(C(N)=O)C1 | CC(=O)N1CC[C-](C(N)=O)C1 | 364.5
- formyl: CC(=O)N1CCC(C=O)C1 | CC(=O)N1CC[C-](C=O)C1 | 353.7